## Conformers, calculated (gas phase, atoms numbered as in the SMILES, hydrogens last, ±0.4 kJ/mol)

### C#CC(=C)/C=C/P(C)C

| conformer | shape | energy above the lowest (kJ/mol) |
| --- | --- | --- |
| 1 | C2-C3-C5-C6 1°; C5-C6-P7-C8 130° | 0.0 |
| 2 | C2-C3-C5-C6 0°; C5-C6-P7-C8 -49° | 12.6 |
| 3 | C2-C3-C5-C6 148°; C5-C6-P7-C8 121° | 12.7 |
| 4 | C2-C3-C5-C6 -148°; C5-C6-P7-C8 128° | 13.4 |

### C#CC(=C)/C=C\P(C)C

| conformer | shape | energy above the lowest (kJ/mol) |
| --- | --- | --- |
| 1 | C2-C3-C5-C6 -5°; C5-C6-P7-C8 -177° | 0.0 |
| 2 | C2-C3-C5-C6 141°; C5-C6-P7-C8 109° | 3.1 |
| 3 | C2-C3-C5-C6 -143°; C5-C6-P7-C8 56° | 3.5 |

### O=C(CS[C@@H]1CN[C@@H]2[C@H]1N[C@]2(F)[C@@H](O)CCO)[C@H]1CN1

| conformer | shape | energy above the lowest (kJ/mol) |
| --- | --- | --- |
| 1 | O1-C2-C3-S4 -109°; C2-C3-S4-C5 179°; C3-S4-C5-C6 -72°; N10-C11-C13-O14 -63°; C11-C13-O14-H31 -54°; hydrogen bond N10-H···O17 2.10 Å; hydrogen bond O14-H···N7 1.93 Å; hydrogen bond O17-H···O14 1.97 Å | 0.0 |
| 2 | O1-C2-C3-S4 115°; C2-C3-S4-C5 -53°; C3-S4-C5-C6 -60°; N10-C11-C13-O14 -69°; C11-C13-O14-H31 -30°; hydrogen bond O14-H···N7 1.90 Å | 1.0 |
| 3 | O1-C2-C3-S4 104°; C2-C3-S4-C5 -58°; C3-S4-C5-C6 -66°; N10-C11-C13-O14 -64°; C11-C13-O14-H31 -57°; hydrogen bond O14-H···N7 1.96 Å; hydrogen bond O17-H···O14 1.99 Å | 4.4 |
| 4 | O1-C2-C3-S4 -109°; C2-C3-S4-C5 57°; C3-S4-C5-C6 48°; N10-C11-C13-O14 44°; C11-C13-O14-H31 -58° | 5.7 |
| 5 | O1-C2-C3-S4 -109°; C2-C3-S4-C5 -170°; C3-S4-C5-C6 -172°; N10-C11-C13-O14 -46°; C11-C13-O14-H31 -42°; hydrogen bond O14-H···N7 1.97 Å; hydrogen bond O17-H···O14 1.97 Å; hydrogen bond N20-H···O1 2.30 Å | 11.1 |

### O=C(CS[C@@H]1CN[C@H]2[C@@H]1N[C@]2(F)[C@@H](O)CCO)[C@@H]1CN1

| conformer | shape | energy above the lowest (kJ/mol) |
| --- | --- | --- |
| 1 | O1-C2-C3-S4 116°; C2-C3-S4-C5 -78°; C3-S4-C5-C6 177°; N10-C11-C13-O14 -179°; C11-C13-O14-H31 -53°; hydrogen bond N10-H···N20 2.16 Å; hydrogen bond O17-H···O14 2.00 Å | 0.0 |
| 2 | O1-C2-C3-S4 103°; C2-C3-S4-C5 -61°; C3-S4-C5-C6 -53°; N10-C11-C13-O14 -57°; C11-C13-O14-H31 92°; hydrogen bond O14-H···O17 1.99 Å; hydrogen bond O17-H···N10 1.95 Å | 0.6 |
| 3 | O1-C2-C3-S4 -111°; C2-C3-S4-C5 56°; C3-S4-C5-C6 177°; N10-C11-C13-O14 48°; C11-C13-O14-H31 167°; hydrogen bond O14-H···O17 1.95 Å | 5.5 |
| 4 | O1-C2-C3-S4 -116°; C2-C3-S4-C5 89°; C3-S4-C5-C6 85°; N10-C11-C13-O14 -66°; C11-C13-O14-H31 -78°; hydrogen bond N10-H···O1 2.10 Å; hydrogen bond N20-H···O1 2.30 Å | 17.4 |
| 5 | O1-C2-C3-S4 98°; C2-C3-S4-C5 -65°; C3-S4-C5-C6 -158°; N10-C11-C13-O14 51°; C11-C13-O14-H31 -48°; hydrogen bond O14-H···N10 2.26 Å | 25.2 |

### OCC[C@@H]1CC[C@@H]2[C@@H](C[C@@H](/C=N/O)C1)C[C@H]2O

| conformer | shape | energy above the lowest (kJ/mol) |
| --- | --- | --- |
| 1 | H18-O1-C2-C3 -60°; O1-C2-C3-C4 -72°; C2-C3-C4-C5 -167°; C9-C10-C11-N12 -118°; C11-N12-O13-H34 -175° | 0.0 |
| 2 | H18-O1-C2-C3 -177°; O1-C2-C3-C4 -56°; C2-C3-C4-C5 -56°; C9-C10-C11-N12 -114°; C11-N12-O13-H34 -180° | 1.6 |
| 3 | H18-O1-C2-C3 63°; O1-C2-C3-C4 55°; C2-C3-C4-C5 -174°; C9-C10-C11-N12 -119°; C11-N12-O13-H34 -179° | 3.1 |
| 4 | H18-O1-C2-C3 -177°; O1-C2-C3-C4 -56°; C2-C3-C4-C5 -56°; C9-C10-C11-N12 -116°; C11-N12-O13-H34 -180° | 3.7 |
| 5 | H18-O1-C2-C3 172°; O1-C2-C3-C4 169°; C2-C3-C4-C5 -173°; C9-C10-C11-N12 -119°; C11-N12-O13-H34 179° | 5.2 |

### OCC[C@@H]1CC[C@@H]2[C@H](C[C@H](/C=N/O)C1)C[C@H]2O

| conformer | shape | energy above the lowest (kJ/mol) |
| --- | --- | --- |
| 1 | H18-O1-C2-C3 178°; O1-C2-C3-C4 60°; C2-C3-C4-C5 -170°; C9-C10-C11-N12 -120°; C11-N12-O13-H34 -180° | 0.0 |
| 2 | H18-O1-C2-C3 -177°; O1-C2-C3-C4 -56°; C2-C3-C4-C5 -63°; C9-C10-C11-N12 117°; C11-N12-O13-H34 180° | 5.0 |
| 3 | H18-O1-C2-C3 63°; O1-C2-C3-C4 -180°; C2-C3-C4-C5 -164°; C9-C10-C11-N12 119°; C11-N12-O13-H34 180° | 5.9 |
| 4 | H18-O1-C2-C3 70°; O1-C2-C3-C4 -58°; C2-C3-C4-C5 -60°; C9-C10-C11-N12 119°; C11-N12-O13-H34 179° | 6.6 |
| 5 | H18-O1-C2-C3 59°; O1-C2-C3-C4 -177°; C2-C3-C4-C5 -66°; C9-C10-C11-N12 117°; C11-N12-O13-H34 179° | 7.3 |